## Acidities, computed (gas phase, 298.15 K, ±2 kJ/mol)

### OCC1C=N1

| ion formed | atom | deprotonation enthalpy (kJ/mol) |
| --- | --- | --- |
| [O-]CC1C=N1 | O | 1563 |

### COC(=O)N1CCC(C(C)=O)CC1=O

| ion formed | atom | deprotonation enthalpy (kJ/mol) |
| --- | --- | --- |
| COC(=O)N1CCC(C(C)=O)[CH-]C1=O | C | 1480 |
| [CH2-]C(=O)C1CCN(C(=O)OC)C(=O)C1 | C | 1484 |
| COC(=O)N1CC[C-](C(C)=O)CC1=O | C | 1488 |

### CC(=O)OCC(=O)CC(O)C1CCC1

| ion formed | atom | deprotonation enthalpy (kJ/mol) |
| --- | --- | --- |
| CC(=O)O[CH-]C(=O)CC(O)C1CCC1 | C | 1456 |
| CC(=O)OCC(=O)[CH-]C(O)C1CCC1 | C | 1463 |
| [CH2-]C(=O)OCC(=O)CC(O)C1CCC1 | C | 1491 |
| CC(=O)OCC(=O)CC([O-])C1CCC1 | O | 1493 |

### COc1cccc(C(=O)CBr)c1

| ion formed | atom | deprotonation enthalpy (kJ/mol) |
| --- | --- | --- |
| COc1cccc(C(=O)[CH-]Br)c1 | C | 1466 |